**Tautomeric equilibria, calculated (isolated molecules, 298.15 K, from a machine-learned potential, ±1.7 kJ/mol)**

{"tautomer_a": "C=CC(=O)OCC(=O)OC", "tautomer_b": "C=CC(=O)OC=C(O)OC", "delta_h_a_to_b_kj_per_mol": 113.3, "delta_g_a_to_b_kj_per_mol": 112.1}
{"tautomer_a": "C=CC(=O)OCC(C)=O", "tautomer_b": "C=CC(=O)OCC(=C)O", "delta_h_a_to_b_kj_per_mol": 39.1, "delta_g_a_to_b_kj_per_mol": 43.7}
{"tautomer_a": "C=CC(=O)OCC(C)=O", "tautomer_b": "C=CC(=O)OC=C(C)O", "delta_h_a_to_b_kj_per_mol": 35.3, "delta_g_a_to_b_kj_per_mol": 36.4}
{"tautomer_a": "C=CC(=O)OCC(N)=O", "tautomer_b": "C=CC(=O)OC=C(N)O", "delta_h_a_to_b_kj_per_mol": 101.3, "delta_g_a_to_b_kj_per_mol": 102.2}
{"tautomer_a": "C=CC(=O)OCC(N)=O", "tautomer_b": "C=CC(=O)OCC(=N)O", "delta_h_a_to_b_kj_per_mol": 48.9, "delta_g_a_to_b_kj_per_mol": 50.8}